Vibrations (computed, gas phase, harmonic)

CC(C)(C)/C=C/C=C/Cc1ccccc1, C15H20:

Vibrational wavenumbers, cm⁻¹: 25, 28, 39, 65, 105, 115, 192, 195, 238, 270, 276, 291, 309, 322, 336, 350, 356, 411, 444, 472, 473, 510, 552, 629, 663, 712, 768, 776, 778, 825, 860, 874, 931, 944, 945, 956, 959, 961, 970, 987, 1004, 1007, 1022, 1023, 1050, 1050, 1052, 1099, 1167, 1171, 1198, 1201, 1213, 1233, 1244, 1262, 1314, 1325, 1334, 1336, 1344, 1362, 1379, 1396, 1401, 1426, 1484, 1486, 1488, 1491, 1494, 1509, 1510, 1525, 1534, 1633, 1655, 1672, 1714, 3020, 3023, 3025, 3031, 3053, 3099, 3102, 3106, 3107, 3110, 3110, 3113, 3134, 3151, 3161, 3170, 3171, 3185, 3194, 3206
Zero-point energy: 807.4 kJ/mol
Entropy at 298.15 K (vibrations below 60 cm^-1 counted as 60): 522.9 J/(mol K)
Rotational constants (GHz): 1.132, 0.224, 0.210

CC(C)(C)/C=C/C=C\Cc1ccccc1, C15H20:

Vibrational wavenumbers, cm⁻¹: 14, 23, 28, 81, 99, 147, 169, 201, 236, 259, 283, 306, 315, 326, 341, 363, 400, 411, 430, 487, 494, 521, 594, 616, 628, 710, 751, 755, 780, 841, 860, 872, 921, 932, 946, 952, 961, 966, 976, 988, 1001, 1006, 1015, 1019, 1050, 1050, 1053, 1099, 1134, 1172, 1199, 1200, 1222, 1235, 1243, 1275, 1302, 1309, 1320, 1339, 1342, 1366, 1396, 1401, 1425, 1441, 1485, 1486, 1491, 1492, 1494, 1510, 1510, 1525, 1532, 1632, 1651, 1659, 1707, 3024, 3025, 3030, 3046, 3090, 3099, 3102, 3106, 3107, 3109, 3110, 3112, 3143, 3166, 3169, 3171, 3179, 3185, 3194, 3206
Zero-point energy: 808.3 kJ/mol
Entropy at 298.15 K (vibrations below 60 cm^-1 counted as 60): 518.0 J/(mol K)
Rotational constants (GHz): 1.298, 0.225, 0.209

CC(C)(C)/C=C\C=C/Cc1ccccc1, C15H20:

Vibrational wavenumbers, cm⁻¹: 14, 20, 32, 67, 124, 144, 175, 207, 235, 240, 264, 282, 296, 336, 371, 383, 398, 411, 414, 474, 526, 542, 613, 628, 695, 710, 735, 750, 757, 795, 847, 860, 908, 923, 940, 949, 949, 962, 980, 988, 1001, 1005, 1013, 1019, 1050, 1056, 1057, 1097, 1115, 1172, 1200, 1204, 1223, 1243, 1247, 1261, 1286, 1306, 1322, 1338, 1366, 1391, 1402, 1402, 1432, 1470, 1485, 1486, 1491, 1492, 1494, 1510, 1511, 1525, 1532, 1632, 1637, 1652, 1695, 3025, 3030, 3034, 3046, 3091, 3101, 3103, 3105, 3109, 3127, 3128, 3132, 3154, 3167, 3170, 3172, 3185, 3195, 3200, 3206
Zero-point energy: 808.9 kJ/mol
Entropy at 298.15 K (vibrations below 60 cm^-1 counted as 60): 517.6 J/(mol K)
Rotational constants (GHz): 1.597, 0.216, 0.202